Reaction energies (computed, gas phase, 298.15 K, from a machine-learned potential, ±0.5 kcal/mol)

reaction: reaction enthalpy (kcal/mol) | ΔG (kcal/mol)
- CC(C)(Cl)C[N+](=O)[O-] + chlorine, ClCl → CC(C)(Cl)C(Cl)[N+](=O)[O-] + hydrogen chloride, Cl: -23.1 | -22.3
- O=Cc1cnon1 + hydrogen, [H][H] → OCc1cnon1: -18.6 | -10.3